Calculated positions (Å), a relaxed molecule. Atoms in the order of the SMILES, hydrogens last

FCc1ncccc1-c1ccccc1

24
FCc1ncccc1-c1ccccc1
F -0.981 -2.247 1.869
C 0.312 -1.997 1.408
C 0.654 -0.549 1.595
N 1.265 -0.270 2.753
C 1.617 0.990 2.996
C 1.401 2.025 2.095
C 0.778 1.733 0.894
C 0.377 0.423 0.621
C -0.289 0.118 -0.666
C -1.495 -0.585 -0.717
C -2.111 -0.834 -1.938
C -1.534 -0.389 -3.121
C -0.335 0.315 -3.079
C 0.281 0.569 -1.860
H 0.991 -2.602 2.003
H 0.343 -2.292 0.360
H 2.102 1.175 3.946
H 1.711 3.032 2.334
H 0.582 2.511 0.168
H -1.953 -0.927 0.200
H -3.047 -1.375 -1.962
H -2.014 -0.587 -4.069
H 0.123 0.661 -3.996
H 1.220 1.105 -1.832

Bonds of each atom but hydrogen, with their lengths:
F1: C2 1.395
C2: F1 1.395, C3 1.500, H15 1.087, H16 1.089
C3: C2 1.500, N4 1.339, C8 1.404
N4: C3 1.339, C5 1.331
C5: N4 1.331, C6 1.389, H17 1.083
C6: C5 1.389, C7 1.384, H18 1.080
C7: C6 1.384, C8 1.397, H19 1.082
C8: C3 1.404, C7 1.397, C9 1.481
C9: C8 1.481, C10 1.397, C14 1.398
C10: C9 1.397, C11 1.390, H20 1.081
C11: C10 1.390, C12 1.389, H21 1.081
C12: C11 1.389, C13 1.391, H22 1.081
C13: C12 1.391, C14 1.389, H23 1.082
C14: C9 1.398, C13 1.389, H24 1.082

Angles: F1–C2–C3 110°, C2–C3–N4 114°, C2–C3–C8 122°, N4–C3–C8 123°, C3–N4–C5 118°, N4–C5–C6 123°, C5–C6–C7 118°, C6–C7–C8 120°, C3–C8–C7 117°, C3–C8–C9 123°, C7–C8–C9 119°, C8–C9–C10 122°, C8–C9–C14 120°, C10–C9–C14 119°, C9–C10–C11 120°, C10–C11–C12 120°, C11–C12–C13 120°, C12–C13–C14 120°, C9–C14–C13 121°